Computed conformers (gas phase, atoms numbered as in the SMILES, hydrogens last, from a machine-learned potential, ±0.4 kJ/mol):

CO[C@H]1CS[C@H]2CN[C@H](B(O)O)CC[C@@H]12

conformer	shape	ΔE (kJ/mol)
1	C1-O2-C3-C4 70°; N8-C9-B10-O11 20°; C9-B10-O11-H27 -1°; C9-B10-O12-H28 3°; hydrogen bond O11-H···N8 2.16 Å	0.00
2	C1-O2-C3-C4 74°; N8-C9-B10-O11 147°; C9-B10-O11-H27 175°; C9-B10-O12-H28 -179°	14.00

CO[C@H]1CS[C@H]2CN[C@@H](B(O)O)CC[C@H]12

conformer	shape	ΔE (kJ/mol)
1	C1-O2-C3-C4 71°; N8-C9-B10-O11 170°; C9-B10-O11-H27 179°; C9-B10-O12-H28 1°; hydrogen bond O12-H···N8 2.09 Å	0.00
2	C1-O2-C3-C4 73°; N8-C9-B10-O11 -153°; C9-B10-O11-H27 -175°; C9-B10-O12-H28 2°	7.96
3	C1-O2-C3-C4 73°; N8-C9-B10-O11 -12°; C9-B10-O11-H27 -179°; C9-B10-O12-H28 178°; hydrogen bond N8-H···O11 2.21 Å	18.78
4	C1-O2-C3-C4 169°; N8-C9-B10-O11 170°; C9-B10-O11-H27 178°; C9-B10-O12-H28 -179°; hydrogen bond N8-H···O12 2.21 Å	31.56

CO[C@H]1CS[C@H]2CN[C@H](C)CC[C@H]12

conformer	shape	ΔE (kJ/mol)
1	C1-O2-C3-C4 73°	0.00
2	C1-O2-C3-C4 74°	7.35
3	C1-O2-C3-C4 -74°	8.78
4	C1-O2-C3-C4 74°	10.39
5	C1-O2-C3-C4 170°	13.84